## Bond dissociation enthalpy by substituent, computed (isolated molecules, 298.15 K, ±2 kJ/mol)

substituent,molecule,product,bond dissociation enthalpy (kJ/mol)
H,O=Cc1ccc2nc[nH]c2c1,O=Cc1[c]c2[nH]cnc2cc1 + [H],479.2
methyl,Cc1nc2ccc(C=O)cc2[nH]1,Cc1nc2ccc(C=O)[c]c2[nH]1 + [H],479.3
phenyl,O=Cc1ccc2nc(-c3ccccc3)[nH]c2c1,O=Cc1[c]c2[nH]c(-c3ccccc3)nc2cc1 + [H],479.4
carbamoyl,NC(=O)c1nc2ccc(C=O)cc2[nH]1,NC(=O)c1nc2ccc(C=O)[c]c2[nH]1 + [H],480.1
amino,Nc1nc2ccc(C=O)cc2[nH]1,Nc1nc2ccc(C=O)[c]c2[nH]1 + [H],480.4
mercapto,O=Cc1ccc2nc(S)[nH]c2c1,O=Cc1[c]c2[nH]c(S)nc2cc1 + [H],480.6
acetoxy,CC(=O)Oc1nc2ccc(C=O)cc2[nH]1,CC(=O)Oc1nc2ccc(C=O)[c]c2[nH]1 + [H],480.6
trifluoromethyl,O=Cc1ccc2nc(C(F)(F)F)[nH]c2c1,O=Cc1[c]c2[nH]c(C(F)(F)F)nc2cc1 + [H],480.9
bromo,O=Cc1ccc2nc(Br)[nH]c2c1,O=Cc1[c]c2[nH]c(Br)nc2cc1 + [H],481.1
chloro,O=Cc1ccc2nc(Cl)[nH]c2c1,O=Cc1[c]c2[nH]c(Cl)nc2cc1 + [H],481.2
cyano,N#Cc1nc2ccc(C=O)cc2[nH]1,N#Cc1nc2ccc(C=O)[c]c2[nH]1 + [H],481.4
nitro,O=Cc1ccc2nc([N+](=O)[O-])[nH]c2c1,O=Cc1[c]c2[nH]c([N+](=O)[O-])nc2cc1 + [H],482.2

substituent,molecule,product,bond dissociation enthalpy (kJ/mol)
isopropyl,CC(=O)C1CN(C(C)C)CCO1,CC(=O)C1[CH]N(C(C)C)CCO1 + [H],383.4
H,CC(=O)C1CNCCO1,CC(=O)C1[CH]NCCO1 + [H],384.9
carbamoyl,CC(=O)C1CN(C(N)=O)CCO1,CC(=O)C1[CH]N(C(N)=O)CCO1 + [H],387.4
dimethylamino,CC(=O)C1CN(N(C)C)CCO1,CC(=O)C1[CH]N(N(C)C)CCO1 + [H],388.1
acetyl,CC(=O)C1CN(C(C)=O)CCO1,CC(=O)C1[CH]N(C(C)=O)CCO1 + [H],389.1
methylthio,CSN1CCOC(C(C)=O)C1,CSN1[CH]C(C(C)=O)OCC1 + [H],391.4
amino,CC(=O)C1CN(N)CCO1,CC(=O)C1[CH]N(N)CCO1 + [H],391.6
cyclopropyl,CC(=O)C1CN(C2CC2)CCO1,CC(=O)C1[CH]N(C2CC2)CCO1 + [H],398.8
methylsulfonyl,CC(=O)C1CN(S(C)(=O)=O)CCO1,CC(=O)C1[CH]N(S(C)(=O)=O)CCO1 + [H],399.8
cyano,CC(=O)C1CN(C#N)CCO1,CC(=O)C1[CH]N(C#N)CCO1 + [H],401.1
acetoxy,CC(=O)ON1CCOC(C(C)=O)C1,CC(=O)ON1[CH]C(C(C)=O)OCC1 + [H],402.8
hydroxy,CC(=O)C1CN(O)CCO1,CC(=O)C1[CH]N(O)CCO1 + [H],411.0

substituent	molecule	product	bond dissociation enthalpy (kJ/mol)
carbamoyl	NC(=O)c1ccc(C2CC2)cc1	NC(=O)c1[c]cc(C2CC2)cc1 + [H]	462.5
dimethylamino	CN(C)c1ccc(C2CC2)cc1	CN(C)c1[c]cc(C2CC2)cc1 + [H]	464.3
tert-butyl	CC(C)(C)c1ccc(C2CC2)cc1	CC(C)(C)c1[c]cc(C2CC2)cc1 + [H]	465.1
acetyl	CC(=O)c1ccc(C2CC2)cc1	CC(=O)c1[c]cc(C2CC2)cc1 + [H]	467.4
isopropyl	CC(C)c1ccc(C2CC2)cc1	CC(C)c1[c]cc(C2CC2)cc1 + [H]	467.6
phenyl	c1ccc(-c2ccc(C3CC3)cc2)cc1	[c]1cc(C2CC2)ccc1-c1ccccc1 + [H]	469.9
4-cyanophenyl	N#Cc1ccc(-c2ccc(C3CC3)cc2)cc1	N#Cc1ccc(-c2[c]cc(C3CC3)cc2)cc1 + [H]	470.0
methoxy	(4-methoxyphenyl)cyclopropane, COc1ccc(C2CC2)cc1	COc1[c]cc(C2CC2)cc1 + [H]	470.5
vinyl	C=Cc1ccc(C2CC2)cc1	C=Cc1[c]cc(C2CC2)cc1 + [H]	471.5
nitroamino	O=[N+]([O-])Nc1ccc(C2CC2)cc1	O=[N+]([O-])Nc1[c]cc(C2CC2)cc1 + [H]	474.6
chloro	(4-chlorophenyl)cyclopropane, Clc1ccc(C2CC2)cc1	Clc1[c]cc(C2CC2)cc1 + [H]	477.9
methylsulfonyl	CS(=O)(=O)c1ccc(C2CC2)cc1	CS(=O)(=O)c1[c]cc(C2CC2)cc1 + [H]	478.0